## Bond lengths and angles (calculated, isolated molecules, atoms numbered as in the SMILES, hydrogens last)

### CC(=O)N/C=C\O

bond: length (Å)
C1-C2: 1.506
C2=O3: 1.228
C2-N4: 1.352
N4-C5: 1.417
C5=C6: 1.340
C6-O7: 1.339

angle: value (degrees)
C1-C2-O3: 120.8
C1-C2-N4: 115.8
O3-C2-N4: 123.4
C2-N4-C5: 128.1
N4-C5-C6: 128.2
C5-C6-O7: 128.9

### COC/C=C(/c1noc(C(F)(F)F)n1)[N+](=O)[O-]

bond: length (Å)
C1-O2: 1.412
O2-C3: 1.406
C3-C4: 1.491
C4=C5: 1.334
C5-C6: 1.460
C6:N7: 1.307
N7:O8: 1.397
O8:C9: 1.328
C9-C10: 1.508
C10-F11: 1.329
C10-F12: 1.330
C10-F13: 1.320
C9:N14: 1.286
C5-N15: 1.464
N15=O16: 1.225
N15-O17: 1.218
N14:C6: 1.382

angle: value (degrees)
C1-O2-C3: 111.2
O2-C3-C4: 106.8
C3-C4-C5: 127.5
C4-C5-C6: 122.7
C4-C5-N15: 120.1
C6-C5-N15: 117.2
C5-C6-N7: 124.5
C5-C6-N14: 120.8
N7-C6-N14: 114.6
C6-N7-O8: 103.4
N7-O8-C9: 105.7
O8-C9-C10: 117.2
O8-C9-N14: 115.3
C10-C9-N14: 127.5

### COC/C=C(\c1noc(C(F)(F)F)n1)[N+](=O)[O-]

bond: length (Å)
C1-O2: 1.412
O2-C3: 1.405
C3-C4: 1.490
C4=C5: 1.331
C5-C6: 1.462
C6:N7: 1.307
N7:O8: 1.394
O8:C9: 1.333
C9-C10: 1.508
C10-F11: 1.331
C10-F12: 1.329
C10-F13: 1.318
C9:N14: 1.285
C5-N15: 1.471
N15=O16: 1.218
N15-O17: 1.222
N14:C6: 1.380

angle: value (degrees)
C1-O2-C3: 111.3
O2-C3-C4: 107.2
C3-C4-C5: 125.4
C4-C5-C6: 126.2
C4-C5-N15: 118.9
C6-C5-N15: 114.8
C5-C6-N7: 121.1
C5-C6-N14: 124.1
N7-C6-N14: 114.7
C6-N7-O8: 103.6
N7-O8-C9: 105.5
O8-C9-C10: 116.9
O8-C9-N14: 115.4
C10-C9-N14: 127.7

### NCCOCBr

bond: length (Å)
N1-C2: 1.458
C2-C3: 1.505
C3-O4: 1.428
O4-C5: 1.363
C5-Br6: 1.985

angle: value (degrees)
N1-C2-C3: 109.7
C2-C3-O4: 107.3
C3-O4-C5: 114.1
O4-C5-Br6: 112.9

### FC(F)c1cccc(-c2ccncc2)c1

bond: length (Å)
F1-C2: 1.358
C2-F3: 1.358
C2-C4: 1.501
C4:C5: 1.392
C5:C6: 1.389
C6:C7: 1.389
C7:C8: 1.396
C8-C9: 1.477
C9:C10: 1.394
C10:C11: 1.389
C11:N12: 1.335
N12:C13: 1.335
C13:C14: 1.388
C8:C15: 1.396
C15:C4: 1.390
C14:C9: 1.394

angle: value (degrees)
F1-C2-F3: 107.4
F1-C2-C4: 110.5
F3-C2-C4: 110.7
C2-C4-C5: 119.8
C2-C4-C15: 119.9
C5-C4-C15: 120.3
C4-C5-C6: 119.5
C5-C6-C7: 120.3
C6-C7-C8: 120.6
C7-C8-C9: 120.7
C7-C8-C15: 118.9
C9-C8-C15: 120.4
C8-C9-C10: 121.5
C8-C9-C14: 121.4

### CCOC(=O)/C=C/NC(C)=O

bond: length (Å)
C1-C2: 1.507
C2-O3: 1.438
O3-C4: 1.344
C4=O5: 1.210
C4-C6: 1.467
C6=C7: 1.340
C7-N8: 1.373
N8-C9: 1.383
C9-C10: 1.504
C9=O11: 1.212

angle: value (degrees)
C1-C2-O3: 107.2
C2-O3-C4: 114.9
O3-C4-O5: 123.5
O3-C4-C6: 110.9
O5-C4-C6: 125.6
C4-C6-C7: 118.4
C6-C7-N8: 124.8
C7-N8-C9: 127.1
N8-C9-C10: 117.1
N8-C9-O11: 119.6
C10-C9-O11: 123.3